## Geometry and vibrations of Cc1ccc([C@H](C=O)/C=C/C(N)=O)cc1, C12H13NO2 (calculated, gas phase, Å, at the energy minimum)

28
Cc1ccc([C@H](C=O)/C=C/C(N)=O)cc1 C12H13NO2
C -2.1711 -2.9693 -0.5749
H -0.1039 3.5223 2.8769
C 0.8425 -0.7860 -1.6344
C 0.8732 3.0615 2.7467
H 2.4632 0.8826 2.4122
H -0.3585 -2.4885 -2.3823
H 1.5913 3.8576 2.5470
C -0.0385 1.2815 -0.4892
H 2.4741 -0.7262 0.5478
C 0.8411 -0.0518 -2.9640
C -0.0412 2.1892 0.5633
C 0.8577 2.0647 1.6225
N -3.0673 -2.9013 0.4523
H -3.1236 -2.0841 1.0289
H 1.7964 -1.3297 -1.6140
C -0.2672 -1.7928 -1.5562
C -1.1305 -1.9054 -0.5485
C 0.8682 0.2214 -0.5095
C 1.7691 0.0954 0.5446
H 1.6935 0.6372 -3.1021
H 1.1576 2.5887 3.6848
C 1.7608 1.0031 1.5975
H -1.0990 -1.2298 0.2978
O -0.0054 -0.1718 -3.8125
H -0.7546 1.3898 -1.2945
H -0.7532 3.0042 0.5631
O -2.2168 -3.8441 -1.4183
H -3.8581 -3.5184 0.4151

Vibrational wavenumbers, cm⁻¹: 14, 36, 36, 49, 60, 91, 125, 144, 183, 203, 253, 272, 294, 334, 372, 414, 433, 447, 525, 547, 582, 636, 642, 672, 724, 739, 783, 824, 833, 858, 874, 909, 960, 973, 988, 997, 1006, 1020, 1042, 1065, 1082, 1097, 1132, 1204, 1208, 1239, 1246, 1284, 1308, 1324, 1333, 1354, 1392, 1416, 1419, 1445, 1497, 1502, 1555, 1622, 1628, 1664, 1709, 1765, 1779, 2933, 2996, 3041, 3108, 3130, 3167, 3168, 3169, 3176, 3183, 3186, 3604, 3742
Zero-point energy: 141.2 kcal/mol
Entropy at 298.15 K (vibrations below 60 cm^-1 counted as 60): 526.8 J/(mol K)
Rotational constants (GHz): 0.817, 0.353, 0.280